Computed positions (Å), relaxed molecules. Atoms in the order of the SMILES, hydrogens last

**COC/C=C/C=C\C=C/c1ccccc1**

Bonds of each atom but hydrogen, with their lengths:
C1: O2 1.408, H16 1.094, H17 1.086, H18 1.094
O2: C1 1.408, C3 1.405
C3: O2 1.405, C4 1.491, H19 1.100, H20 1.099
C4: C3 1.491, C5 1.340, H21 1.084
C5: C4 1.340, C6 1.449, H22 1.082
C6: C5 1.449, C7 1.352, H23 1.084
C7: C6 1.352, C8 1.449, H24 1.083
C8: C7 1.449, C9 1.348, H25 1.082
C9: C8 1.348, C10 1.470, H26 1.084
C10: C9 1.470, C11 1.400, C15 1.399
C11: C10 1.400, C12 1.387, H27 1.082
C12: C11 1.387, C13 1.391, H28 1.081
C13: C12 1.391, C14 1.391, H29 1.081
C14: C13 1.391, C15 1.390, H30 1.081
C15: C10 1.399, C14 1.390, H31 1.081

C4=C5 E: C3 and C6 on opposite sides
C6=C7 Z: C5 and C8 on the same side
C8=C9 Z: C7 and C10 on the same side

atom  x (Å)   y (Å)   z (Å)
C1    5.889   -0.304  -0.422
O2    4.550   0.074   -0.208
C3    4.455   1.414   0.205
C4    3.034   1.786   0.460
C5    1.993   0.956   0.310
C6    0.629   1.367   0.576
C7    -0.472  0.589   0.480
C8    -0.472  -0.823  0.154
C9    -1.557  -1.587  -0.082
C10   -2.959  -1.154  -0.165
C11   -3.959  -1.997  0.335
C12   -5.296  -1.634  0.274
C13   -5.665  -0.424  -0.305
C14   -4.685  0.412   -0.830
C15   -3.345  0.050   -0.764
H16   6.351   0.305   -1.205
H17   5.886   -1.344  -0.734
H18   6.478   -0.204  0.494
H19   5.048   1.569   1.118
H20   4.881   2.075   -0.563
H21   2.868   2.805   0.790
H22   2.188   -0.053  -0.027
H23   0.495   2.400   0.876
H24   -1.430  1.044   0.701
H25   0.487   -1.325  0.151
H26   -1.397  -2.652  -0.207
H27   -3.676  -2.941  0.782
H28   -6.052  -2.295  0.675
H29   -6.707  -0.142  -0.361
H30   -4.965  1.343   -1.303
H31   -2.593  0.689   -1.205

**CS(=O)(=O)[C@H]1C=CC=CC1=O**

Bonds of each atom but hydrogen, with their lengths:
C1: S2 1.762, H12 1.088, H13 1.084, H14 1.086
S2: C1 1.762, O3 1.433, O4 1.431, C5 1.823
O3: S2 1.433
O4: S2 1.431
C5: S2 1.823, C6 1.494, C10 1.523, H15 1.091
C6: C5 1.494, C7 1.339, H16 1.080
C7: C6 1.339, C8 1.455, H17 1.081
C8: C7 1.455, C9 1.347, H18 1.081
C9: C8 1.347, C10 1.460, H19 1.080
C10: C5 1.523, C9 1.460, O11 1.218
O11: C10 1.218

atom  x (Å)   y (Å)   z (Å)
C1    0.275   1.375   -2.363
S2    -0.693  0.220   -1.450
O3    -2.076  0.543   -1.639
O4    -0.216  -1.101  -1.725
C5    -0.316  0.591   0.295
C6    -1.303  -0.188  1.101
C7    -0.912  -1.233  1.841
C8    0.487   -1.626  1.916
C9    1.464   -0.924  1.310
C10   1.153   0.286   0.555
O11   2.014   1.036   0.130
H12   0.057   1.152   -3.405
H13   1.326   1.230   -2.139
H14   -0.048  2.381   -2.113
H15   -0.476  1.667   0.384
H16   -2.342  0.096   1.022
H17   -1.640  -1.805  2.399
H18   0.740   -2.504  2.493
H19   2.507   -1.194  1.389

**O=C(O)CC(=O)Oc1ccc(C(F)(F)F)cc1**

Bonds of each atom but hydrogen, with their lengths:
O1: C2 1.200
C2: O1 1.200, O3 1.344, C4 1.509
O3: C2 1.344, H18 0.965
C4: C2 1.509, C5 1.504, H19 1.088, H20 1.086
C5: C4 1.504, O6 1.196, O7 1.357
O6: C5 1.196
O7: C5 1.357, C8 1.393
C8: O7 1.393, C9 1.387, C17 1.380
C9: C8 1.387, C10 1.385, H21 1.081
C10: C9 1.385, C11 1.395, H22 1.080
C11: C10 1.395, C12 1.499, C16 1.387
C12: C11 1.499, F13 1.340, F14 1.340, F15 1.336
F13: C12 1.340
F14: C12 1.340
F15: C12 1.336
C16: C11 1.387, C17 1.391, H23 1.079
C17: C8 1.380, C16 1.391, H24 1.080

atom  x (Å)   y (Å)   z (Å)
O1    -0.963  2.785   2.017
C2    -1.824  2.243   2.653
O3    -2.321  2.733   3.801
C4    -2.499  0.945   2.282
C5    -1.900  0.424   1.005
O6    -2.368  0.562   -0.087
O7    -0.730  -0.212  1.268
C8    0.067   -0.520  0.168
C9    0.662   0.510   -0.545
C10   1.503   0.190   -1.598
C11   1.739   -1.147  -1.917
C12   2.629   -1.459  -3.082
F13   3.769   -0.757  -3.035
F14   2.041   -1.155  -4.247
F15   2.961   -2.752  -3.135
C16   1.139   -2.165  -1.190
C17   0.291   -1.848  -0.134
H18   -1.857  3.562   3.971
H19   -2.368  0.238   3.098
H20   -3.560  1.127   2.137
H21   0.463   1.536   -0.270
H22   1.980   0.973   -2.169
H23   1.331   -3.196  -1.443
H24   -0.190  -2.620  0.448